Bond lengths and angles, computed (gas phase, atoms numbered as in the SMILES, hydrogens last):

**C/C(=C/[Si](C)(C)C)OC(F)(F)F**

bond    length (Å)
C1-C2   1.492
C2=C3   1.331
C3-Si4  1.873
Si4-C5  1.865
Si4-C6  1.866
Si4-C7  1.867
C2-O8   1.413
O8-C9   1.343
C9-F10  1.334
C9-F11  1.323
C9-F12  1.336

angle      value (degrees)
C1-C2-C3   127.8
C1-C2-O8   116.2
C3-C2-O8   115.9
C2-C3-Si4  125.4
C3-Si4-C5  109.9
C3-Si4-C6  110.2
C3-Si4-C7  106.6
C5-Si4-C6  110.3
C5-Si4-C7  110.0
C6-Si4-C7  109.7
C2-O8-C9   118.8
O8-C9-F10  112.6
O8-C9-F11  107.9
O8-C9-F12  112.9

**C/C(=C\[Si](C)(C)C)OC(F)(F)F**

bond    length (Å)
C1-C2   1.490
C2=C3   1.334
C3-Si4  1.868
Si4-C5  1.866
Si4-C6  1.869
Si4-C7  1.869
C2-O8   1.402
O8-C9   1.345
C9-F10  1.333
C9-F11  1.322
C9-F12  1.333

angle      value (degrees)
C1-C2-C3   127.8
C1-C2-O8   106.7
C3-C2-O8   125.6
C2-C3-Si4  126.0
C3-Si4-C5  105.9
C3-Si4-C6  111.1
C3-Si4-C7  111.2
C5-Si4-C6  109.3
C5-Si4-C7  109.3
C6-Si4-C7  109.9
C2-O8-C9   121.3
O8-C9-F10  112.9
O8-C9-F11  107.3
O8-C9-F12  112.9

**Fc1ccc([C@H]2CC[C@H](OC(F)(F)F)CC2)cc1**

bond     length (Å)
F1-C2    1.344
C2:C3    1.383
C3:C4    1.389
C4:C5    1.397
C5-C6    1.508
C6-C7    1.532
C7-C8    1.525
C8-C9    1.514
C9-O10   1.452
O10-C11  1.331
C11-F12  1.342
C11-F13  1.342
C11-F14  1.321
C9-C15   1.515
C15-C16  1.526
C5:C17   1.393
C17:C18  1.392
C18:C2   1.381
C16-C6   1.532

angle      value (degrees)
F1-C2-C3   118.9
F1-C2-C18  119.0
C3-C2-C18  122.1
C2-C3-C4   118.5
C3-C4-C5   121.3
C4-C5-C6   121.1
C4-C5-C17  118.2
C6-C5-C17  120.6
C5-C6-C7   112.1
C5-C6-C16  112.1
C7-C6-C16  109.9
C6-C7-C8   111.4
C7-C8-C9   110.4
C8-C9-O10  107.4